## Calculated conformers of COC(=O)[C@]12[C@H]([C@H]1C(=O)O)[C@@H](Br)[C@@]2(C)C(C)=O (isolated molecules, atoms numbered as in the SMILES, hydrogens last, ±0.004 eV)

conformer	shape	relative energy (eV)
1	C1-O2-C3-O4 -6°; O2-C3-C5-C6 -165°; C6-C7-C8-O9 1°; C7-C8-O10-H23 179°; C11-C13-C15-C16 -94°	0.000
2	C1-O2-C3-O4 2°; O2-C3-C5-C6 17°; C6-C7-C8-O9 1°; C7-C8-O10-H23 179°; C11-C13-C15-C16 -97°	0.022
3	C1-O2-C3-O4 -1°; O2-C3-C5-C6 30°; C6-C7-C8-O9 -14°; C7-C8-O10-H23 178°; C11-C13-C15-C16 66°	0.071
4	C1-O2-C3-O4 -6°; O2-C3-C5-C6 -165°; C6-C7-C8-O9 160°; C7-C8-O10-H23 -177°; C11-C13-C15-C16 -94°	0.088